Tautomers, calculated (gas phase, 298.15 K, ±1.5 kJ/mol)

tautomer A: tautomer B, ΔH (A to B) (kJ/mol), ΔG (A to B) (kJ/mol)
CC(C)(C)C(O)=C1CC1: CC(C)(C)C(=O)C1CC1, -95, -95
CC(C)=C(O)C1CC1: CC(C)C(=O)C1CC1, -58, -57
CC(C)C(O)=C1CC1: CC(C)C(=O)C1CC1, -97, -97
CN(C)C(O)=C1CC1: CN(C)C(=O)C1CC1, -146, -148
CP(C)C(O)=C1CC1: CP(C)C(=O)C1CC1, -92, -92
CS(=O)(=O)C(O)=C1CC1: CS(=O)(=O)C(=O)C1CC1, -86, -87
CSC(O)=C1CC1: CSC(=O)C1CC1, -142, -141